## Bond strengths (computed, gas phase, 298.15 K, machine-learned potential, ±0.02 eV)

### COCNCCO

{"bond": "C-C", "radicals_formed": "[CH2]NCOC + [CH2]O", "bond_dissociation_enthalpy_ev": 3.616}
{"bond": "C-O", "radicals_formed": "C[O] (methoxy radical) + [CH2]NCCO", "bond_dissociation_enthalpy_ev": 3.623}
{"bond": "C-O", "radicals_formed": "[CH3] (methyl radical) + [O]CNCCO", "bond_dissociation_enthalpy_ev": 3.637}
{"bond": "C-N", "radicals_formed": "[CH2]OC + [NH]CCO", "bond_dissociation_enthalpy_ev": 3.689}
{"bond": "C-N", "radicals_formed": "COC[NH] + [CH2]CO", "bond_dissociation_enthalpy_ev": 3.787}
{"bond": "C-H", "radicals_formed": "COCNC[CH]O + [H] (hydrogen atom)", "bond_dissociation_enthalpy_ev": 4.038}
{"bond": "C-H", "radicals_formed": "COCN[CH]CO + [H] (hydrogen atom)", "bond_dissociation_enthalpy_ev": 4.048}
{"bond": "C-H", "radicals_formed": "CO[CH]NCCO + [H] (hydrogen atom)", "bond_dissociation_enthalpy_ev": 4.181}
{"bond": "C-O", "radicals_formed": "[CH2]CNCOC + [OH] (hydroxyl radical)", "bond_dissociation_enthalpy_ev": 4.201}
{"bond": "N-H", "radicals_formed": "COC[N]CCO + [H] (hydrogen atom)", "bond_dissociation_enthalpy_ev": 4.221}
{"bond": "C-H", "radicals_formed": "[CH2]OCNCCO + [H] (hydrogen atom)", "bond_dissociation_enthalpy_ev": 4.225}
{"bond": "O-H", "radicals_formed": "COCNCC[O] + [H] (hydrogen atom)", "bond_dissociation_enthalpy_ev": 4.682}

### NCC(=O)Nc1cccc([N+](=O)[O-])c1

{"bond": "C-N", "radicals_formed": "NCC(=O)Nc1c[c]ccc1 + O=[N+][O-]", "bond_dissociation_enthalpy_ev": 3.201}
{"bond": "C-H", "radicals_formed": "N[CH]C(=O)Nc1cccc([N+](=O)[O-])c1 + [H] (hydrogen atom)", "bond_dissociation_enthalpy_ev": 3.588}
{"bond": "C-C", "radicals_formed": "[CH2]N + O=[C]Nc1cccc([N+](=O)[O-])c1", "bond_dissociation_enthalpy_ev": 3.653}
{"bond": "C-N", "radicals_formed": "[NH2] (amino radical) + [CH2]C(=O)Nc1cccc([N+](=O)[O-])c1", "bond_dissociation_enthalpy_ev": 3.687}
{"bond": "C-N", "radicals_formed": "NC[C]=O + [NH]c1cccc([N+](=O)[O-])c1", "bond_dissociation_enthalpy_ev": 3.778}
{"bond": "N-H", "radicals_formed": "[NH]CC(=O)Nc1cccc([N+](=O)[O-])c1 + [H] (hydrogen atom)", "bond_dissociation_enthalpy_ev": 4.346}
{"bond": "N-H", "radicals_formed": "NCC(=O)[N]c1cccc([N+](=O)[O-])c1 + [H] (hydrogen atom)", "bond_dissociation_enthalpy_ev": 4.390}
{"bond": "C-H", "radicals_formed": "NCC(=O)Nc1c[c]cc([N+](=O)[O-])c1 + [H] (hydrogen atom)", "bond_dissociation_enthalpy_ev": 4.913}
{"bond": "C-N", "radicals_formed": "[NH]C(=O)CN + O=[N+]([O-])c1c[c]ccc1", "bond_dissociation_enthalpy_ev": 4.924}
{"bond": "C-H", "radicals_formed": "NCC(=O)Nc1[c]ccc([N+](=O)[O-])c1 + [H] (hydrogen atom)", "bond_dissociation_enthalpy_ev": 4.942}
{"bond": "C-H", "radicals_formed": "NCC(=O)Nc1[c]c([N+](=O)[O-])ccc1 + [H] (hydrogen atom)", "bond_dissociation_enthalpy_ev": 5.036}
{"bond": "C-H", "radicals_formed": "NCC(=O)Nc1cc[c]c([N+](=O)[O-])c1 + [H] (hydrogen atom)", "bond_dissociation_enthalpy_ev": 5.037}

### C=CC=CCN(C)C

{"bond": "C-N", "radicals_formed": "[CH2]C=CC=C + C[N]C", "bond_dissociation_enthalpy_ev": 2.598}
{"bond": "C-H", "radicals_formed": "C=CC=C[CH]N(C)C + [H] (hydrogen atom)", "bond_dissociation_enthalpy_ev": 3.367}
{"bond": "C-N", "radicals_formed": "C=CC=CC[N]C + [CH3] (methyl radical)", "bond_dissociation_enthalpy_ev": 3.440}
{"bond": "C-H", "radicals_formed": "[CH2]N(C)CC=CC=C + [H] (hydrogen atom)", "bond_dissociation_enthalpy_ev": 4.028}
{"bond": "C-C", "radicals_formed": "[CH]=CC=C + [CH2]N(C)C", "bond_dissociation_enthalpy_ev": 4.072}
{"bond": "C-H", "radicals_formed": "C=[C]C=CCN(C)C + [H] (hydrogen atom)", "bond_dissociation_enthalpy_ev": 4.398}
{"bond": "C-H", "radicals_formed": "C=C[C]=CCN(C)C + [H] (hydrogen atom)", "bond_dissociation_enthalpy_ev": 4.479}
{"bond": "C-H", "radicals_formed": "C=CC=[C]CN(C)C + [H] (hydrogen atom)", "bond_dissociation_enthalpy_ev": 4.777}
{"bond": "C-H", "radicals_formed": "[CH]=CC=CCN(C)C + [H] (hydrogen atom)", "bond_dissociation_enthalpy_ev": 4.847}
{"bond": "C-C", "radicals_formed": "[CH]=C (vinyl radical) + [CH]=CCN(C)C", "bond_dissociation_enthalpy_ev": 5.046}

### CCOC(=O)c1cccc([N+](=O)[O-])c1

{"bond": "C-N", "radicals_formed": "CCOC(=O)c1c[c]ccc1 + O=[N+][O-]", "bond_dissociation_enthalpy_ev": 3.168}
{"bond": "C-C", "radicals_formed": "[CH3] (methyl radical) + [CH2]OC(=O)c1cccc([N+](=O)[O-])c1", "bond_dissociation_enthalpy_ev": 3.933}
{"bond": "C-O", "radicals_formed": "[CH2]C (ethyl radical) + [O]C(=O)c1cccc([N+](=O)[O-])c1", "bond_dissociation_enthalpy_ev": 3.966}
{"bond": "C-H", "radicals_formed": "C[CH]OC(=O)c1cccc([N+](=O)[O-])c1 + [H] (hydrogen atom)", "bond_dissociation_enthalpy_ev": 4.245}
{"bond": "C-O", "radicals_formed": "CC[O] + O=[C]c1cccc([N+](=O)[O-])c1", "bond_dissociation_enthalpy_ev": 4.422}
{"bond": "C-H", "radicals_formed": "[CH2]COC(=O)c1cccc([N+](=O)[O-])c1 + [H] (hydrogen atom)", "bond_dissociation_enthalpy_ev": 4.470}
{"bond": "C-C", "radicals_formed": "CCO[C]=O + O=[N+]([O-])c1c[c]ccc1", "bond_dissociation_enthalpy_ev": 4.661}
{"bond": "C-H", "radicals_formed": "CCOC(=O)c1c[c]cc([N+](=O)[O-])c1 + [H] (hydrogen atom)", "bond_dissociation_enthalpy_ev": 4.935}
{"bond": "C-H", "radicals_formed": "CCOC(=O)c1[c]ccc([N+](=O)[O-])c1 + [H] (hydrogen atom)", "bond_dissociation_enthalpy_ev": 4.978}
{"bond": "C-H", "radicals_formed": "CCOC(=O)c1cc[c]c([N+](=O)[O-])c1 + [H] (hydrogen atom)", "bond_dissociation_enthalpy_ev": 5.018}
{"bond": "C-H", "radicals_formed": "CCOC(=O)c1[c]c([N+](=O)[O-])ccc1 + [H] (hydrogen atom)", "bond_dissociation_enthalpy_ev": 5.056}

### COC(=O)C1CCCC1C=O

{"bond": "C-C", "radicals_formed": "COC(=O)C1[CH]CCC1 + [CH]=O (formyl radical)", "bond_dissociation_enthalpy_ev": 3.523}
{"bond": "C-H", "radicals_formed": "COC(=O)C1CCC[C]1C=O + [H] (hydrogen atom)", "bond_dissociation_enthalpy_ev": 3.797}
{"bond": "C-O", "radicals_formed": "[CH3] (methyl radical) + [O]C(=O)C1CCCC1C=O", "bond_dissociation_enthalpy_ev": 3.801}
{"bond": "C-H", "radicals_formed": "COC(=O)C1CCCC1[C]=O + [H] (hydrogen atom)", "bond_dissociation_enthalpy_ev": 3.894}
{"bond": "C-H", "radicals_formed": "COC(=O)[C]1CCCC1C=O + [H] (hydrogen atom)", "bond_dissociation_enthalpy_ev": 3.911}
{"bond": "C-C", "radicals_formed": "CO[C]=O + O=CC1[CH]CCC1", "bond_dissociation_enthalpy_ev": 3.956}
{"bond": "C-H", "radicals_formed": "COC(=O)C1[CH]CCC1C=O + [H] (hydrogen atom)", "bond_dissociation_enthalpy_ev": 4.226}
{"bond": "C-H", "radicals_formed": "COC(=O)C1CC[CH]C1C=O + [H] (hydrogen atom)", "bond_dissociation_enthalpy_ev": 4.231}
{"bond": "C-H", "radicals_formed": "COC(=O)C1C[CH]CC1C=O + [H] (hydrogen atom)", "bond_dissociation_enthalpy_ev": 4.257}
{"bond": "C-H", "radicals_formed": "[CH2]OC(=O)C1CCCC1C=O + [H] (hydrogen atom)", "bond_dissociation_enthalpy_ev": 4.312}
{"bond": "C-O", "radicals_formed": "C[O] (methoxy radical) + O=[C]C1CCCC1C=O", "bond_dissociation_enthalpy_ev": 4.367}

### O=C1OCC1[N+](=O)[O-]

{"bond": "C-N", "radicals_formed": "O=C1[CH]CO1 + O=[N+][O-]", "bond_dissociation_enthalpy_ev": 2.315}
{"bond": "C-H", "radicals_formed": "O=C1OC[C]1[N+](=O)[O-] + [H] (hydrogen atom)", "bond_dissociation_enthalpy_ev": 4.381}
{"bond": "C-H", "radicals_formed": "O=C1O[CH]C1[N+](=O)[O-] + [H] (hydrogen atom)", "bond_dissociation_enthalpy_ev": 4.440}

### C=CC(Cl)CC(C=C)OC(C)=O

{"bond": "C-Cl", "radicals_formed": "C=C[CH]CC(C=C)OC(C)=O + [Cl] (chlorine atom)", "bond_dissociation_enthalpy_ev": 3.044}
{"bond": "C-C", "radicals_formed": "[CH2]C(Cl)C=C + C=C[CH]OC(C)=O", "bond_dissociation_enthalpy_ev": 3.238}
{"bond": "C-O", "radicals_formed": "C=C[CH]CC(Cl)C=C + CC([O])=O", "bond_dissociation_enthalpy_ev": 3.268}
{"bond": "C-C", "radicals_formed": "C=C[CH]Cl + [CH2]C(C=C)OC(C)=O", "bond_dissociation_enthalpy_ev": 3.305}
{"bond": "C-H", "radicals_formed": "C=C[C](Cl)CC(C=C)OC(C)=O + [H] (hydrogen atom)", "bond_dissociation_enthalpy_ev": 3.614}
{"bond": "C-H", "radicals_formed": "C=C[C](CC(Cl)C=C)OC(C)=O + [H] (hydrogen atom)", "bond_dissociation_enthalpy_ev": 3.707}
{"bond": "C-C", "radicals_formed": "C=CC(Cl)CC(C=C)O[C]=O + [CH3] (methyl radical)", "bond_dissociation_enthalpy_ev": 4.056}
{"bond": "C-H", "radicals_formed": "[CH2]C(=O)OC(C=C)CC(Cl)C=C + [H] (hydrogen atom)", "bond_dissociation_enthalpy_ev": 4.273}
{"bond": "C-C", "radicals_formed": "[CH]=C (vinyl radical) + C=CC(C[CH]Cl)OC(C)=O", "bond_dissociation_enthalpy_ev": 4.282}
{"bond": "C-C", "radicals_formed": "C=CC(Cl)C[CH]OC(C)=O + [CH]=C (vinyl radical)", "bond_dissociation_enthalpy_ev": 4.305}
{"bond": "C-O", "radicals_formed": "C=CC([O])CC(Cl)C=C + C[C]=O (acetyl radical)", "bond_dissociation_enthalpy_ev": 4.343}
{"bond": "C-H", "radicals_formed": "C=CC(Cl)[CH]C(C=C)OC(C)=O + [H] (hydrogen atom)", "bond_dissociation_enthalpy_ev": 4.345}
{"bond": "C-H", "radicals_formed": "C=[C]C(Cl)CC(C=C)OC(C)=O + [H] (hydrogen atom)", "bond_dissociation_enthalpy_ev": 4.709}
{"bond": "C-H", "radicals_formed": "C=[C]C(CC(Cl)C=C)OC(C)=O + [H] (hydrogen atom)", "bond_dissociation_enthalpy_ev": 4.752}
{"bond": "C-H", "radicals_formed": "[CH]=CC(Cl)CC(C=C)OC(C)=O + [H] (hydrogen atom)", "bond_dissociation_enthalpy_ev": 4.841}
{"bond": "C-H", "radicals_formed": "[CH]=CC(CC(Cl)C=C)OC(C)=O + [H] (hydrogen atom)", "bond_dissociation_enthalpy_ev": 4.845}

### [SiH3]c1cccc2ccccc12 (1-silylnaphthalene)

{"bond": "Si-H", "radicals_formed": "[SiH2]c1cccc2ccccc12 + [H] (hydrogen atom)", "bond_dissociation_enthalpy_ev": 3.925}
{"bond": "C-Si", "radicals_formed": "[SiH3] + [c]1cccc2ccccc12", "bond_dissociation_enthalpy_ev": 4.270}
{"bond": "C-H", "radicals_formed": "[SiH3]c1[c]ccc2ccccc12 + [H] (hydrogen atom)", "bond_dissociation_enthalpy_ev": 4.828}
{"bond": "C-H", "radicals_formed": "[SiH3]c1cccc2ccc[c]c12 + [H] (hydrogen atom)", "bond_dissociation_enthalpy_ev": 4.860}
{"bond": "C-H", "radicals_formed": "[SiH3]c1c[c]cc2ccccc12 + [H] (hydrogen atom)", "bond_dissociation_enthalpy_ev": 4.883}
{"bond": "C-H", "radicals_formed": "[SiH3]c1cccc2cc[c]cc12 + [H] (hydrogen atom)", "bond_dissociation_enthalpy_ev": 4.890}
{"bond": "C-H", "radicals_formed": "[SiH3]c1cc[c]c2ccccc12 + [H] (hydrogen atom)", "bond_dissociation_enthalpy_ev": 4.894}
{"bond": "C-H", "radicals_formed": "[SiH3]c1cccc2c[c]ccc12 + [H] (hydrogen atom)", "bond_dissociation_enthalpy_ev": 4.895}
{"bond": "C-H", "radicals_formed": "[SiH3]c1cccc2[c]cccc12 + [H] (hydrogen atom)", "bond_dissociation_enthalpy_ev": 4.897}